Conformers, calculated (gas phase, atoms numbered as in the SMILES, hydrogens last, ±0.1 kcal/mol)

C=CCNC(=O)N[C@H]1CO1

conformer,shape,relative energy (kcal/mol)
1,C1-C2-C3-N4 -121°; C2-C3-N4-C5 -81°; C3-N4-C5-O6 -9°; N4-C5-N7-C8 23°; C5-N7-C8-C9 -151°,0.00
2,C1-C2-C3-N4 4°; C2-C3-N4-C5 -90°; C3-N4-C5-O6 -11°; N4-C5-N7-C8 21°; C5-N7-C8-C9 -150°,0.14
3,C1-C2-C3-N4 120°; C2-C3-N4-C5 161°; C3-N4-C5-O6 -8°; N4-C5-N7-C8 25°; C5-N7-C8-C9 -151°,0.36
4,C1-C2-C3-N4 -6°; C2-C3-N4-C5 159°; C3-N4-C5-O6 -7°; N4-C5-N7-C8 27°; C5-N7-C8-C9 -149°; hydrogen bond N4-H···O10 2.25 Å,0.57

C=CCNC(=O)NC=C

conformer,shape,relative energy (kcal/mol)
1,C1-C2-C3-N4 -120°; C2-C3-N4-C5 -83°; C3-N4-C5-O6 -12°; N4-C5-N7-C8 176°; C5-N7-C8-C9 -174°,0.00
2,C1-C2-C3-N4 7°; C2-C3-N4-C5 -90°; C3-N4-C5-O6 -12°; N4-C5-N7-C8 176°; C5-N7-C8-C9 -175°,0.31
3,C1-C2-C3-N4 -121°; C2-C3-N4-C5 -159°; C3-N4-C5-O6 10°; N4-C5-N7-C8 -177°; C5-N7-C8-C9 174°,0.33
4,C1-C2-C3-N4 -3°; C2-C3-N4-C5 -87°; C3-N4-C5-O6 -159°; N4-C5-N7-C8 178°; C5-N7-C8-C9 -172°,0.35
5,C1-C2-C3-N4 -9°; C2-C3-N4-C5 149°; C3-N4-C5-O6 -10°; N4-C5-N7-C8 177°; C5-N7-C8-C9 -174°,0.80